# Isomers, calculated (isolated molecules, 298.15 K)

## C16H20BN3O4 (±1 kcal/mol)

isomer	enthalpy above the lowest of these (kcal/mol)
C#C[C@@]12CC[C@@H](B(O)O/C=N\O)C[C@]1(/C=C/c1conc1N)CC2	106.2
O=[N+]([O-])[C@@H](OB(O)c1cc[nH]n1)[C@@H]1CCCc2ccccc2CC1	36.2
OB(O)c1ccc2nncnc2c1CO[C@@H]1CC[C@H]2OCCC[C@@H]21	0.0

## C3H4N2O5 (±0.5 kcal/mol)

isomer	enthalpy above the lowest of these (kcal/mol)
O=[N+]([O-])/C=C/OC[N+](=O)[O-]	88.1
O=C(O)/C(C[N+](=O)[O-])=N/O	26.1
CC(=O)N(C(=O)O)[N+](=O)[O-]	0.0

## C14H27N3O4 (±0.9 kcal/mol)

isomer	enthalpy above the lowest of these (kcal/mol)
CN(C)[C@@H]1C[C@H]2COCO[C@@]23[C@H](C1)N(CCO)C[C@H]3NO	2.6
CN(C)[C@@]1([N+](=O)[O-])CC[C@H](CN[C@@H]2CCCOC2)[C@@H](O)C1	2.1
CCN1[C@@H](O[C@@H]([N+](=O)[O-])C(C)(C)C)OC[C@H]2CNCC[C@@H]21	0.0